Geometry, calculated (gas phase, Å, at the energy minimum):

22
C5H11F3NOP
H 1.209 0.935 -0.350
H 0.685 -0.425 -1.355
C -1.896 0.148 -1.464
F 2.869 -0.586 1.067
F 2.310 -2.131 -0.321
H -1.078 -2.069 1.348
H 0.421 -2.455 0.787
H -2.063 2.781 0.138
C -0.070 -0.459 0.669
C 1.016 -0.136 -0.359
C 2.356 -0.800 -0.161
F 3.249 -0.334 -1.038
P -1.706 0.411 0.342
H -1.133 0.651 -2.059
H -1.875 -0.922 -1.669
H -0.842 2.426 1.364
H -2.871 0.530 -1.763
H -0.412 2.401 -0.362
N -0.386 -1.863 0.641
C -1.190 2.169 0.366
H 1.127 -0.323 2.221
O 0.282 0.052 1.957
SMILES: CP(C)[C@](N)(O)CC(F)(F)F

27
C11H13NO2
C -3.783 0.011 -0.749
H -3.414 -0.156 0.263
O -2.403 0.159 -2.689
H -4.611 0.719 -0.681
H 4.725 -1.650 -0.827
C -0.064 1.049 2.225
C 0.103 0.428 -0.459
H 4.492 -3.089 0.168
H 0.160 0.179 -1.513
H 3.434 -2.789 -1.229
H -0.127 1.291 3.276
H -1.791 2.216 1.699
C 3.077 -1.551 0.522
H 1.682 -0.188 2.477
C -2.694 0.606 -1.601
C 0.960 0.216 1.789
C -0.918 1.261 -0.015
N 2.032 -0.930 -0.114
H -2.624 2.455 -0.501
O 3.287 -1.473 1.715
C -1.001 1.570 1.340
C 1.042 -0.096 0.430
H -4.133 -0.919 -1.183
H -1.445 2.308 -1.822
C -1.934 1.778 -1.006
H 1.967 -1.079 -1.106
C 3.980 -2.326 -0.408
SMILES: CC(=O)Cc1cccc(NC(C)=O)c1